**Electron affinities of radicals (calculated, gas phase, 298.15 K, ±0.02 eV)**

radical: anion; electron affinity (eV)
[O]Cc1cnc(S)cn1: [O-]Cc1cnc(S)cn1; 2.467
OCc1cnc([S])cn1: OCc1cnc([S-])cn1; 3.006
[O]c1cnccn1: [O-]c1cnccn1; 3.025
[O]c1cnc(Cl)cn1: [O-]c1cnc(Cl)cn1; 3.233
[O]c1cnc(Br)cn1: [O-]c1cnc(Br)cn1; 3.285